**Computed tautomers (gas phase, 298.15 K, ±0.4 kcal/mol)**

tautomer A: tautomer B; ΔH (A to B) (kcal/mol); ΔG (A to B) (kcal/mol)
- CC(C)CC=C(N)O: CC(C)CCC(N)=O; -23.0; -23.1
- CC(C)CCC(=N)O: CC(C)CCC(N)=O; -11.2; -11.8
- CC(C)CC=CO: CC(C)CCC=O; -7.8; -8.1